**Conformers of C[Si](C)(c1ncns1)[C@@](N)(CN)C(=O)[C@@H]1CCC[C@@H]2CC[C@H]2C1, calculated (gas phase, atoms numbered as in the SMILES, hydrogens last, from a machine-learned potential, ±0.004 eV)**

conformer: shape, energy above the lowest (eV)
- 1: C1-Si2-C4-N5 -62°; C1-Si2-C9-N10 39°; Si2-C9-N10-H31 54°; Si2-C9-C11-N12 43°; C9-C11-N12-H35 -169°; hydrogen bond N12-H···O14 2.25 Å, 0.000
- 2: C1-Si2-C4-N5 -180°; C1-Si2-C9-N10 165°; Si2-C9-N10-H31 -41°; Si2-C9-C11-N12 44°; C9-C11-N12-H35 61°; hydrogen bond N10-H···N5 2.20 Å; hydrogen bond N12-H···O14 2.18 Å, 0.028
- 3: C1-Si2-C4-N5 8°; C1-Si2-C9-N10 -168°; Si2-C9-N10-H31 -132°; Si2-C9-C11-N12 -64°; C9-C11-N12-H35 -165°, 0.028
- 4: C1-Si2-C4-N5 164°; C1-Si2-C9-N10 -166°; Si2-C9-N10-H31 78°; Si2-C9-C11-N12 -65°; C9-C11-N12-H35 -156°, 0.065
- 5: C1-Si2-C4-N5 60°; C1-Si2-C9-N10 -34°; Si2-C9-N10-H31 -52°; Si2-C9-C11-N12 -54°; C9-C11-N12-H35 162°, 0.159